**Calculated conformers of CCC(CCN)CCN (isolated molecules, atoms numbered as in the SMILES, hydrogens last, ±0.1 kcal/mol)**

| conformer | shape | relative energy (kcal/mol) |
| --- | --- | --- |
| 1 | C1-C2-C3-C4 59°; C2-C3-C4-C5 55°; C3-C4-C5-N6 60°; C4-C5-N6-H20 -71°; C2-C3-C7-C8 -173° | 0.00 |
| 2 | C1-C2-C3-C4 63°; C2-C3-C4-C5 55°; C3-C4-C5-N6 58°; C4-C5-N6-H20 56°; C2-C3-C7-C8 -57° | 0.32 |
| 3 | C1-C2-C3-C4 -178°; C2-C3-C4-C5 58°; C3-C4-C5-N6 172°; C4-C5-N6-H20 -65°; C2-C3-C7-C8 179° | 0.37 |
| 4 | C1-C2-C3-C4 68°; C2-C3-C4-C5 171°; C3-C4-C5-N6 -57°; C4-C5-N6-H20 -62°; C2-C3-C7-C8 -54° | 0.42 |
| 5 | C1-C2-C3-C4 63°; C2-C3-C4-C5 55°; C3-C4-C5-N6 58°; C4-C5-N6-H20 55°; C2-C3-C7-C8 -56° | 0.49 |